# Computed vibrations (isolated molecules, harmonic)

## CC/C=C/C=C/C=C\OC, C9H14O

Harmonic vibrations (cm^-1): 31, 44, 64, 88, 106, 152, 177, 214, 236, 260, 300, 341, 400, 485, 516, 520, 723, 758, 786, 827, 886, 916, 917, 964, 971, 1018, 1033, 1093, 1126, 1141, 1163, 1184, 1188, 1216, 1252, 1284, 1300, 1319, 1325, 1335, 1370, 1412, 1438, 1489, 1490, 1505, 1506, 1513, 1514, 1642, 1693, 1701, 3022, 3026, 3037, 3072, 3090, 3113, 3119, 3126, 3134, 3141, 3156, 3160, 3168, 3193
Zero-point energy: 547.2 kJ/mol
Entropy at 298.15 K (vibrations below 60 cm^-1 counted as 60): 461.2 J/(mol K)
Rotational constants (GHz): 5.101, 0.326, 0.314

## SCC[C@@H](Cl)Br, C3H6BrClS

Harmonic vibrations (cm^-1): 46, 105, 186, 222, 236, 252, 386, 420, 637, 683, 733, 802, 890, 976, 1056, 1110, 1188, 1202, 1242, 1304, 1342, 1383, 1474, 1477, 2699, 3048, 3077, 3100, 3133, 3160
Zero-point energy: 224.7 kJ/mol
Entropy at 298.15 K (vibrations below 60 cm^-1 counted as 60): 381.0 J/(mol K)
Rotational constants (GHz): 2.330, 0.710, 0.601

## c1ccc(OCOCc2ccncc2)cc1, C13H13NO2

Harmonic vibrations (cm^-1): 25, 43, 54, 69, 88, 168, 221, 244, 284, 345, 376, 382, 415, 452, 492, 512, 535, 596, 619, 672, 676, 701, 747, 766, 794, 801, 832, 848, 883, 902, 959, 976, 977, 997, 1000, 1008, 1015, 1017, 1044, 1077, 1089, 1103, 1108, 1126, 1171, 1188, 1196, 1235, 1248, 1252, 1262, 1300, 1329, 1347, 1359, 1363, 1401, 1442, 1448, 1492, 1495, 1527, 1531, 1534, 1614, 1640, 1649, 1652, 3025, 3046, 3098, 3109, 3168, 3174, 3184, 3189, 3192, 3204, 3205, 3213, 3221
Zero-point energy: 620.5 kJ/mol
Entropy at 298.15 K (vibrations below 60 cm^-1 counted as 60): 480.5 J/(mol K)
Rotational constants (GHz): 0.703, 0.585, 0.406

## C[C@@H](SCCB(O)O)c1n[nH]cc1[Si](C)(C)C, C10H21BN2O2SSi

Harmonic vibrations (cm^-1): 17, 29, 43, 54, 58, 84, 105, 114, 151, 158, 169, 175, 179, 184, 193, 210, 212, 220, 243, 248, 278, 284, 331, 374, 401, 442, 448, 510, 519, 560, 616, 620, 642, 666, 679, 694, 701, 704, 715, 742, 747, 757, 772, 778, 838, 859, 863, 865, 868, 932, 957, 1001, 1029, 1048, 1059, 1076, 1095, 1103, 1122, 1126, 1190, 1222, 1254, 1274, 1282, 1284, 1286, 1291, 1306, 1310, 1390, 1406, 1417, 1433, 1456, 1458, 1460, 1462, 1464, 1468, 1473, 1480, 1489, 1491, 1493, 1504, 1553, 3019, 3025, 3025, 3026, 3046, 3050, 3061, 3076, 3100, 3104, 3105, 3107, 3113, 3118, 3121, 3128, 3137, 3251, 3682, 3698, 3849
Zero-point energy: 820.1 kJ/mol
Entropy at 298.15 K (vibrations below 60 cm^-1 counted as 60): 635.5 J/(mol K)
Rotational constants (GHz): 0.577, 0.222, 0.199